## Star of single atoms of Zn, Zn21, computed

Start (Å):
Zn -0.06 7.92 -0.06
Zn -0.68 5.77 -0.05
Zn -1.54 3.54 0.07
Zn -2.05 1.39 0.01
Zn -2.91 -0.67 -0.12
Zn -3.39 -2.94 -0.03
Zn -4.29 -5.01 0.01
Zn -2.04 -4.52 -0.09
Zn -0.11 -3.11 0.02
Zn 1.58 -1.82 0.06
Zn 3.42 -0.40 0.02
Zn 5.30 0.81 -0.03
Zn 7.10 2.17 0.00
Zn 3.28 2.44 -0.03
Zn 1.04 2.51 0.07
Zn -3.47 2.37 -0.01
Zn -5.61 2.50 0.00
Zn -5.34 0.93 0.04
Zn 1.94 -4.53 0.02
Zn 3.89 -5.84 -0.07
Zn 3.40 -2.84 -0.04

Relaxed: Zn21
Energy released: 1932 kJ/mol, ±2%

Relaxed positions (Å):
Zn (-1.25, 5.16, -0.12); Zn (1.01, 4.05, 0.08); Zn (-1.10, 2.80, 1.06); Zn (-1.31, 0.45, 0.16); Zn (-3.60, -0.18, -1.37); Zn (-4.33, -2.43, -0.41); Zn (-4.21, -4.91, -0.72); Zn (-1.70, -4.74, -0.47); Zn (-1.68, -2.03, -0.21); Zn (0.73, -1.01, 0.07); Zn (3.02, 0.05, 0.37); Zn (5.18, 1.45, -0.11); Zn (7.10, -0.27, -0.13); Zn (3.13, 2.81, 0.05); Zn (1.00, 1.45, 0.65); Zn (-3.45, 1.97, 0.13); Zn (-3.67, 4.39, -0.52); Zn (-3.75, -0.46, 1.14); Zn (0.52, -3.60, -0.21); Zn (5.03, -1.66, 0.26); Zn (2.77, -2.63, 0.07)

Heated to 2200 K, 1.5 ps at each temperature: Zn2 and 19 Zn